Calculated electron affinities of radicals (gas phase, 298.15 K, machine-learned potential, ±0.6 kcal/mol):

| radical | anion | electron affinity (kcal/mol) |
| --- | --- | --- |
| COC1=N[N]C2=C1CCCC(CN)C2 | COc1n[n-]c2c1CCCC(CN)C2 | 57.6 |
| COc1n[nH]c2c1CCCC(C[NH])C2 | COc1n[nH]c2c1CCCC(C[NH-])C2 | 25.1 |